Bonds broken and formed, calculated (isolated molecules, 298.15 K, bond dissociation enthalpies in kcal/mol, from a machine-learned potential, ±0.6 kcal/mol)

C#CC1CN1c1ccc(N)cc1 + ClCl → C#CC1(Cl)CN1c1ccc(N)cc1 + Cl: ΔH -27.5 kcal/mol
  broken: C-H in C#CC1CN1c1ccc(N)cc1 96.0, Cl-Cl in ClCl 57.8
  formed: C-Cl in C#CC1(Cl)CN1c1ccc(N)cc1 78.3, H-Cl in Cl 103.0